# Calculated enthalpies of homolysis (isolated molecules, 298.15 K, machine-learned potential, ±2 kJ/mol)

## Sc1cncc(Cc2ccccc2)c1

bond: radicals formed; enthalpy of homolysis (kJ/mol)
C-S: sulfanyl radical, [SH] + [c]1cncc(Cc2ccccc2)c1; 367.5
C-C: Sc1c[c]cnc1 + benzyl radical, [CH2]c1ccccc1; 383.0
C-C: [CH2]c1cncc(S)c1 + phenyl radical, [c]1ccccc1; 380.6
S-H: [S]c1cncc(Cc2ccccc2)c1 + hydrogen atom, [H]; 338.0
C-H: Sc1[c]ncc(Cc2ccccc2)c1 + hydrogen atom, [H]; 448.4
C-H: Sc1cn[c]c(Cc2ccccc2)c1 + hydrogen atom, [H]; 451.8
C-H: Sc1cncc([CH]c2ccccc2)c1 + hydrogen atom, [H]; 347.7
C-H: Sc1cncc(Cc2[c]cccc2)c1 + hydrogen atom, [H]; 471.3
C-H: Sc1cncc(Cc2c[c]ccc2)c1 + hydrogen atom, [H]; 471.3
C-H: Sc1cncc(Cc2cc[c]cc2)c1 + hydrogen atom, [H]; 472.8
C-H: Sc1[c]c(Cc2ccccc2)cnc1 + hydrogen atom, [H]; 472.6

## Sc1cncc(Cl)c1

C-S: sulfanyl radical, [SH] + Clc1c[c]cnc1; 366.4
C-Cl: Sc1c[c]cnc1 + chlorine atom, [Cl]; 402.5
S-H: [S]c1cncc(Cl)c1 + hydrogen atom, [H]; 340.2
C-H: Sc1[c]ncc(Cl)c1 + hydrogen atom, [H]; 451.5
C-H: Sc1cn[c]c(Cl)c1 + hydrogen atom, [H]; 457.6
C-H: Sc1[c]c(Cl)cnc1 + hydrogen atom, [H]; 478.5

## Sc1cncc(S)c1

C-S: sulfanyl radical, [SH] + Sc1c[c]cnc1; 367.3
S-H: [S]c1cncc(S)c1 + hydrogen atom, [H]; 339.4
C-H: Sc1[c]ncc(S)c1 + hydrogen atom, [H]; 451.3
C-H: Sc1[c]c(S)cnc1 + hydrogen atom, [H]; 473.4

## c1ccc(-c2cncc(C3CC3)c2)cc1

C-C: phenyl radical, [c]1ccccc1 + [c]1cncc(C2CC2)c1; 494.8
C-C: [c]1cncc(-c2ccccc2)c1 + [CH]1CC1; 474.1
C-H: [c]1ccc(-c2cncc(C3CC3)c2)cc1 + hydrogen atom, [H]; 472.8
C-H: [c]1cccc(-c2cncc(C3CC3)c2)c1 + hydrogen atom, [H]; 471.2
C-H: [c]1ccccc1-c1cncc(C2CC2)c1 + hydrogen atom, [H]; 471.3
C-H: [c]1ncc(C2CC2)cc1-c1ccccc1 + hydrogen atom, [H]; 447.5
C-H: [c]1ncc(-c2ccccc2)cc1C1CC1 + hydrogen atom, [H]; 445.4
C-H: c1ccc(-c2cncc([C]3CC3)c2)cc1 + hydrogen atom, [H]; 410.6
C-H: [CH]1CC1c1cncc(-c2ccccc2)c1 + hydrogen atom, [H]; 453.5
C-H: [c]1c(-c2ccccc2)cncc1C1CC1 + hydrogen atom, [H]; 466.6

## c1ccc(Cc2cncc(C3CC3)c2)cc1

C-C: phenyl radical, [c]1ccccc1 + [CH2]c1cncc(C2CC2)c1; 381.4
C-C: benzyl radical, [CH2]c1ccccc1 + [c]1cncc(C2CC2)c1; 382.4
C-C: [c]1cncc(Cc2ccccc2)c1 + [CH]1CC1; 474.3
C-H: [c]1ccc(Cc2cncc(C3CC3)c2)cc1 + hydrogen atom, [H]; 472.3
C-H: [c]1cccc(Cc2cncc(C3CC3)c2)c1 + hydrogen atom, [H]; 470.9
C-H: [c]1ccccc1Cc1cncc(C2CC2)c1 + hydrogen atom, [H]; 472.5
C-H: [CH](c1ccccc1)c1cncc(C2CC2)c1 + hydrogen atom, [H]; 348.0
C-H: [c]1ncc(C2CC2)cc1Cc1ccccc1 + hydrogen atom, [H]; 447.5
C-H: [c]1ncc(Cc2ccccc2)cc1C1CC1 + hydrogen atom, [H]; 448.6
C-H: c1ccc(Cc2cncc([C]3CC3)c2)cc1 + hydrogen atom, [H]; 411.3
C-H: [CH]1CC1c1cncc(Cc2ccccc2)c1 + hydrogen atom, [H]; 453.4
C-H: [c]1c(Cc2ccccc2)cncc1C1CC1 + hydrogen atom, [H]; 468.0

## Brc1ccncc1C1CC1

C-Br: bromine atom, [Br] + [c]1ccncc1C1CC1; 336.4
C-C: Brc1[c]cncc1 + [CH]1CC1; 479.0
C-H: Brc1[c]cncc1C1CC1 + hydrogen atom, [H]; 477.3
C-H: Brc1c[c]ncc1C1CC1 + hydrogen atom, [H]; 450.3
C-H: Brc1ccn[c]c1C1CC1 + hydrogen atom, [H]; 443.2
C-H: Brc1ccncc1[C]1CC1 + hydrogen atom, [H]; 407.8
C-H: Brc1ccncc1C1[CH]C1 + hydrogen atom, [H]; 454.4